## Tautomers (calculated, isolated molecules, 298.15 K, from a machine-learned potential, ±0.6 kcal/mol)

| tautomer A | tautomer B | ΔH (A to B) (kcal/mol) | ΔG (A to B) (kcal/mol) |
| --- | --- | --- | --- |
| CSCC(=N)OCC=C(O)O | CSCC(=N)OCCC(=O)O | -14.8 | -15.9 |
| CCC=C(O)c1cccc(C(C)=O)c1 | CCCC(=O)c1cccc(C(C)=O)c1 | -11.3 | -11.3 |
| C=C(O)c1cccc(C(O)=CCC)c1 | CCCC(=O)c1cccc(C(C)=O)c1 | -24.0 | -24.2 |
| C=C(O)c1cccc(C(=O)CCC)c1 | CCCC(=O)c1cccc(C(C)=O)c1 | -12.3 | -12.5 |
| CP(C)CC(N=O)c1ccc(C(F)(F)F)cc1 | CP(C)CC(=NO)c1ccc(C(F)(F)F)cc1 | -19.3 | -18.4 |